**Enthalpies of homolysis, calculated (isolated molecules, 298.15 K, from a machine-learned potential, ±0.6 kcal/mol)**

C=CC1=NCCO1

bond	radicals formed	enthalpy of homolysis (kcal/mol)
C-C	vinyl radical ([CH]=C) + [C]1=NCCO1	120.8
C-H	C=[C]C1=NCCO1 + hydrogen atom ([H])	113.0
C-H	[CH]=CC1=NCCO1 + hydrogen atom ([H])	112.6
C-H	C=CC1=NC[CH]O1 + hydrogen atom ([H])	95.2
C-H	C=CC1=N[CH]CO1 + hydrogen atom ([H])	82.6

CN(C)CCc1cccc(N(C)C)c1

bond	radicals formed	enthalpy of homolysis (kcal/mol)
C-H	CN(C)CCc1[c]ccc(N(C)C)c1 + hydrogen atom ([H])	113.7
C-H	CN(C)CCc1c[c]cc(N(C)C)c1 + hydrogen atom ([H])	112.1
C-H	CN(C)CCc1cc[c]c(N(C)C)c1 + hydrogen atom ([H])	111.4
C-H	CN(C)CCc1[c]c(N(C)C)ccc1 + hydrogen atom ([H])	111.2
C-C	[CH2]CN(C)C + CN(C)c1c[c]ccc1	102.0
C-N	CN(C)CCc1c[c]ccc1 + C[N]C	94.2
C-H	[CH2]N(C)CCc1cccc(N(C)C)c1 + hydrogen atom ([H])	92.5
C-H	CN(C)[CH]Cc1cccc(N(C)C)c1 + hydrogen atom ([H])	91.8
C-H	[CH2]N(C)c1cccc(CCN(C)C)c1 + hydrogen atom ([H])	90.0
C-H	CN(C)C[CH]c1cccc(N(C)C)c1 + hydrogen atom ([H])	87.8
C-N	C[N]C + [CH2]Cc1cccc(N(C)C)c1	79.6
C-N	methyl radical ([CH3]) + C[N]CCc1cccc(N(C)C)c1	77.7
C-N	C[N]c1cccc(CCN(C)C)c1 + methyl radical ([CH3])	69.6
C-C	[CH2]N(C)C + [CH2]c1cccc(N(C)C)c1	69.3

O=C(O)c1ccccc1Cc1ccccc1

bond	radicals formed	enthalpy of homolysis (kcal/mol)
C-H	O=C(O)c1c[c]ccc1Cc1ccccc1 + hydrogen atom ([H])	113.3
C-H	O=C(O)c1[c]cccc1Cc1ccccc1 + hydrogen atom ([H])	113.2
C-H	O=C(O)c1ccccc1Cc1[c]cccc1 + hydrogen atom ([H])	113.0
C-H	O=C(O)c1ccccc1Cc1cc[c]cc1 + hydrogen atom ([H])	112.8
C-H	O=C(O)c1ccc[c]c1Cc1ccccc1 + hydrogen atom ([H])	112.8
C-H	O=C(O)c1cc[c]cc1Cc1ccccc1 + hydrogen atom ([H])	112.7
C-H	O=C(O)c1ccccc1Cc1c[c]ccc1 + hydrogen atom ([H])	112.4
O-H	[O]C(=O)c1ccccc1Cc1ccccc1 + hydrogen atom ([H])	108.4
C-O	O=[C]c1ccccc1Cc1ccccc1 + hydroxyl radical ([OH])	107.9
C-C	O=[C]O + [c]1ccccc1Cc1ccccc1	105.2
C-C	[CH2]c1ccccc1C(=O)O + phenyl radical ([c]1ccccc1)	90.7
C-C	O=C(O)c1[c]cccc1 + benzyl radical ([CH2]c1ccccc1)	90.0
C-H	O=C(O)c1ccccc1[CH]c1ccccc1 + hydrogen atom ([H])	84.2